## Computed reaction energies (isolated molecules, 298.15 K, from a machine-learned potential, ±3 kJ/mol)

reaction: type, heat of reaction (kJ/mol)
COc1cncc(C(N)=O)c1 + ClCl (chlorine) ⇌ NC(=O)c1cncc(OCCl)c1 + Cl (hydrogen chloride): chlorination of a saturated carbon, -122.8
O=Cc1ccc([N+](=O)[O-])o1 + CO (methanol) ⇌ COC(O)c1ccc([N+](=O)[O-])o1: addition of methanol to the carbonyl group, -41.3
CCOC(=O)CO + ClCl (chlorine) ⇌ O=C(CO)OCCCl + Cl (hydrogen chloride): chlorination of a saturated carbon, -110.5
Fc1cncc2c1C(F)CCC2 + ClCl (chlorine) ⇌ Fc1c(Cl)ncc2c1C(F)CCC2 + Cl (hydrogen chloride): chlorination of the aromatic ring, -119.4
CC(C)(C)C1NC1c1ccc([N+](=O)[O-])cc1 + O[N+](=O)[O-] (nitric acid) ⇌ CC(C)(C)C1NC1c1ccc([N+](=O)[O-])cc1[N+](=O)[O-] + O (water): nitration of the aromatic ring with nitric acid, -111.5
Cc1ncccc1C(F)(F)F + C (methane) ⇌ Cc1cccnc1C + FC(F)F (fluoroform): exchange of groups with methane, 14.9